## Tautomers, calculated (isolated molecules, 298.15 K, ±1.5 kJ/mol)

| tautomer A | tautomer B | ΔH (A to B) (kJ/mol) | ΔG (A to B) (kJ/mol) | B at equilibrium (%) |
| --- | --- | --- | --- | --- |
| OC=CNCF | O=CCNCF | -23.4 | -24.2 | >99 |
| O=CCNC=[N+]([O-])O | O=CCNC[N+](=O)[O-] | -52.4 | -49.5 | >99 |
| O=[N+]([O-])CNC=CO | O=CCNC[N+](=O)[O-] | -22.6 | -22.9 | >99 |
| [O-][N+](O)=CNC=CO | O=CCNC[N+](=O)[O-] | -71.9 | -66.5 | >99 |